Computed conformers of N/C=C/CC(F)F (gas phase, atoms numbered as in the SMILES, hydrogens last, ±0.4 kJ/mol):

conformer	shape	ΔE (kJ/mol)
1	H8-N1-C2-C3 -19°; C2-C3-C4-C5 -118°; C3-C4-C5-F6 180°	0.0
2	H8-N1-C2-C3 -17°; C2-C3-C4-C5 108°; C3-C4-C5-F6 -68°	2.9
3	H8-N1-C2-C3 148°; C2-C3-C4-C5 116°; C3-C4-C5-F6 57°	3.2
4	H8-N1-C2-C3 18°; C2-C3-C4-C5 -14°; C3-C4-C5-F6 69°	7.4
5	H8-N1-C2-C3 -19°; C2-C3-C4-C5 -4°; C3-C4-C5-F6 61°	12.5

14
N/C=C/CC(F)F conformer 1, 0.0 kJ/mol
N -0.831 2.050 1.615
C -0.532 1.321 0.468
C 0.318 0.291 0.395
C 0.673 -0.372 -0.897
C 0.268 -1.823 -0.919
F 0.603 -2.385 -2.112
F 0.943 -2.512 0.043
H -0.600 1.586 2.478
H -1.762 2.430 1.638
H -0.998 1.703 -0.432
H 0.791 -0.082 1.296
H 1.748 -0.344 -1.087
H 0.174 0.122 -1.731
H -0.796 -1.985 -0.755

14
N/C=C/CC(F)F conformer 2, 2.9 kJ/mol
N 2.318 -1.182 0.630
C 1.057 -0.975 0.082
C 0.533 0.207 -0.256
C -0.879 0.360 -0.725
C -1.761 1.026 0.300
F -1.936 0.214 1.376
F -2.998 1.249 -0.227
H 2.955 -0.410 0.522
H 2.748 -2.055 0.379
H 0.458 -1.874 -0.002
H 1.136 1.104 -0.162
H -1.323 -0.610 -0.950
H -0.930 0.968 -1.630
H -1.377 1.979 0.663

14
N/C=C/CC(F)F conformer 3, 3.2 kJ/mol
N 0.566 -0.158 -2.650
C 0.280 0.380 -1.397
C 0.516 -0.209 -0.222
C 0.271 0.475 1.084
C -0.792 -0.198 1.916
F -0.456 -1.498 2.149
F -1.983 -0.211 1.262
H -0.075 0.120 -3.373
H 0.701 -1.157 -2.649
H -0.106 1.392 -1.429
H 0.898 -1.223 -0.193
H -0.045 1.507 0.924
H 1.176 0.503 1.696
H -0.951 0.278 2.883

14
N/C=C/CC(F)F conformer 4, 7.4 kJ/mol
N 1.743 0.058 1.915
C 0.931 0.139 0.783
C -0.055 -0.712 0.484
C -1.015 -0.576 -0.661
C -1.029 0.773 -1.321
F 0.132 0.998 -2.000
F -2.029 0.821 -2.242
H 1.736 -0.842 2.367
H 2.684 0.381 1.766
H 1.131 1.005 0.167
H -0.203 -1.579 1.119
H -2.033 -0.752 -0.308
H -0.822 -1.317 -1.441
H -1.172 1.601 -0.627